# Effects of one substituent (calculated, gas phase, 298.15 K, ±0.4 kcal/mol)

## Addition of water to the C≡N bond with O

substituent: molecule, product, reaction enthalpy (kcal/mol)
amino: C=C(C)C(O)(C#N)CN, C=C(C)C(O)(CN)C(N)=O, -22.5
benzyl: C=C(C)C(O)(C#N)CCc1ccccc1, C=C(C)C(O)(CCc1ccccc1)C(N)=O, -22.7
ethyl: C=C(C)C(O)(C#N)CCC, C=C(C)C(O)(CCC)C(N)=O, -22.9
H: C=C(C)C(C)(O)C#N, C=C(C)C(C)(O)C(N)=O, -23.1
dimethylphosphino: C=C(C)C(O)(C#N)CP(C)C, C=C(C)C(O)(CP(C)C)C(N)=O, -21.7
silyl: C=C(C)C(O)(C#N)C[SiH3], C=C(C)C(O)(C[SiH3])C(N)=O, -22.6
hydroxymethyl: C=C(C)C(O)(C#N)CCO, C=C(C)C(O)(CCO)C(N)=O, -21.9
methylsulfonyl: C=C(C)C(O)(C#N)CS(C)(=O)=O, C=C(C)C(O)(CS(C)(=O)=O)C(N)=O, -24.3
hydroxy: C=C(C)C(O)(C#N)CO, C=C(C)C(O)(CO)C(N)=O, -23.8

## Bond dissociation enthalpy

substituent: molecule, product, bond dissociation enthalpy (kcal/mol)
methylthio: CSCCC(C)F, CSCC[CH]F + [CH3], 92.9
hydroxy: CC(F)CCO, [CH3] + OCC[CH]F, 93.0
amino: CC(F)CCN, [CH3] + NCC[CH]F, 92.5
acetamido: CC(=O)NCCC(C)F, CC(=O)NCC[CH]F + [CH3], 92.6
hydroxymethyl: CC(F)CCCO, [CH3] + OCCC[CH]F, 92.6
methoxycarbonyl: COC(=O)CCC(C)F, COC(=O)CC[CH]F + [CH3], 93.0
cyclopropyl: CC(F)CCC1CC1, [CH3] + F[CH]CCC1CC1, 92.4
tert-butyl: CC(F)CCC(C)(C)C, [CH3] + CC(C)(C)CC[CH]F, 92.5
methoxy: COCCC(C)F, COCC[CH]F + [CH3], 92.9
carbamoyl: CC(F)CCC(N)=O, [CH3] + NC(=O)CC[CH]F, 93.2
cyano: CC(F)CCC#N, [CH3] + N#CCC[CH]F, 93.4
phenyl: CC(F)CCc1ccccc1, [CH3] + F[CH]CCc1ccccc1, 92.8
methylsulfonyl: CC(F)CCS(C)(=O)=O, [CH3] + CS(=O)(=O)CC[CH]F, 93.1
ethyl: CCCCC(C)F, CCCC[CH]F + [CH3], 92.4
chloro: CC(F)CCCl, [CH3] + F[CH]CCCl, 93.2
carboxy: CC(F)CCC(=O)O, [CH3] + O=C(O)CC[CH]F, 93.1
aminomethyl: CC(F)CCCN, [CH3] + NCCC[CH]F, 92.0
trifluoromethyl: CC(F)CCC(F)(F)F, [CH3] + F[CH]CCC(F)(F)F, 92.9
bromo: CC(F)CCBr, [CH3] + F[CH]CCBr, 93.2
acetoxy: CC(=O)OCCC(C)F, CC(=O)OCC[CH]F + [CH3], 93.0

chloro: COC(C)CCl, C[CH]OC + [CH2]Cl, 84.0
methoxycarbonyl: COC(=O)CC(C)OC, [CH2]C(=O)OC + C[CH]OC, 82.2
amino: COC(C)CN, C[CH]OC + [CH2]N, 79.2
isopropyl: COC(C)CC(C)C, C[CH]OC + [CH2]C(C)C, 85.1
acetyl: COC(C)CC(C)=O, C[CH]OC + [CH2]C(C)=O, 79.9
bromo: COC(C)CBr, C[CH]OC + [CH2]Br, 85.3
trifluoromethyl: COC(C)CC(F)(F)F, C[CH]OC + [CH2]C(F)(F)F, 87.3
formyl: COC(C)CC=O, C[CH]OC + [CH2]C=O, 78.4
cyclopropyl: COC(C)CC1CC1, C[CH]OC + [CH2]C1CC1, 82.7
fluoro: COC(C)CF, C[CH]OC + [CH2]F, 86.8
acetamido: COC(C)CNC(C)=O, C[CH]OC + [CH2]NC(C)=O, 80.8
dimethylamino: COC(C)CN(C)C, C[CH]OC + [CH2]N(C)C, 76.2
hydroxy: COC(C)CO, C[CH]OC + [CH2]O, 84.3
methylsulfonyl: COC(C)CS(C)(=O)=O, C[CH]OC + [CH2]S(C)(=O)=O, 89.7
aminomethyl: COC(C)CCN, C[CH]OC + [CH2]CN, 85.3
hydroxymethyl: COC(C)CCO, C[CH]OC + [CH2]CO, 87.5
carboxy: COC(C)CC(=O)O, C[CH]OC + [CH2]C(=O)O, 82.1
nitro: COC(C)C[N+](=O)[O-], C[CH]OC + [CH2][N+](=O)[O-], 86.3
ethyl: CCCC(C)OC, [CH2]CC + C[CH]OC, 85.1
acetoxy: COC(C)COC(C)=O, C[CH]OC + [CH2]OC(C)=O, 85.2